Distorted molecules, calculated positions (bohr) and forces (hartree/bohr, ±0.00018). Atoms in the order of the SMILES, hydrogens last

O=C/C=C\C=C/C1CCC1

Energy above the relaxed shape: 0.0147 hartree

atom,x (bohr),y (bohr),z (bohr),Fx (hartree/bohr),Fy (hartree/bohr),Fz (hartree/bohr)
O1,8.622,5.297,-1.917,0.0179,0.0178,-0.0006
C2,7.022,3.798,-1.359,0.0014,-0.0470,-0.0070
C3,4.355,4.355,-1.365,-0.0027,0.0188,0.0060
C4,2.520,2.726,-0.806,0.0008,-0.0328,0.0030
C5,2.774,0.004,-0.310,-0.0251,0.0231,0.0001
C6,0.769,-1.517,0.161,0.0302,-0.0041,0.0043
C7,-1.930,-0.928,0.361,0.0132,-0.0447,0.0183
C8,-3.734,-2.578,-1.147,-0.0118,-0.0038,-0.0182
C9,-5.627,-2.401,1.075,-0.0019,-0.0557,-0.0080
C10,-3.399,-1.892,2.750,0.0085,0.0481,0.0268
H11,7.558,1.714,-1.015,-0.0046,0.0242,0.0009
H12,3.859,6.307,-1.711,0.0017,0.0014,-0.0013
H13,0.635,3.392,-0.761,-0.0158,0.0090,-0.0014
H14,4.626,-0.744,-0.303,0.0131,-0.0107,-0.0002
H15,1.335,-3.458,0.538,-0.0075,-0.0022,-0.0009
H16,-2.282,0.962,0.086,-0.0114,0.0447,-0.0069
H17,-4.281,-1.874,-3.005,-0.0020,-0.0008,0.0009
H18,-2.963,-4.495,-1.404,-0.0038,0.0059,0.0046
H19,-6.877,-0.887,0.942,-0.0180,0.0285,-0.0049
H20,-6.764,-4.126,1.481,0.0082,0.0120,-0.0024
H21,-2.569,-3.565,3.520,0.0058,-0.0106,0.0039
H22,-3.649,-0.423,4.302,0.0039,-0.0211,-0.0168

CN(C)[C@@H](C#N)CC(F)F

Energy above the relaxed shape: 0.0390 hartree

atom,x (bohr),y (bohr),z (bohr),Fx (hartree/bohr),Fy (hartree/bohr),Fz (hartree/bohr)
C1,3.306,-0.737,0.038,0.0180,0.0069,-0.0027
N2,1.119,0.532,-1.054,0.0367,-0.0071,0.0168
C3,1.401,0.728,-3.785,-0.0060,-0.0040,0.0010
C4,-0.982,-0.835,-0.170,-0.1166,0.0686,-0.0943
C5,-1.338,-3.375,-1.067,0.0179,-0.0221,0.0106
N6,-1.255,-5.493,-1.599,-0.0052,-0.0035,-0.0058
C7,-1.943,-0.315,2.391,0.0163,-0.0089,0.0326
C8,-2.076,2.442,3.084,0.0012,0.0013,-0.0037
F9,-3.909,3.592,1.692,0.0005,-0.0003,0.0005
F10,-2.752,2.662,5.551,0.0000,-0.0013,-0.0014
H11,3.161,-0.796,2.089,-0.0002,0.0003,-0.0002
H12,3.533,-2.675,-0.666,-0.0002,0.0004,-0.0003
H13,4.988,0.338,-0.443,0.0028,-0.0012,0.0012
H14,3.128,1.761,-4.205,-0.0001,-0.0002,0.0020
H15,1.508,-1.130,-4.706,-0.0001,0.0004,0.0002
H16,-0.188,1.769,-4.571,-0.0012,-0.0003,0.0006
H17,-2.735,0.278,-1.514,0.0385,-0.0301,0.0321
H18,-0.570,-1.241,3.608,-0.0035,0.0026,0.0156
H19,-3.784,-1.157,2.766,0.0015,-0.0016,-0.0047
H20,-0.324,3.472,2.789,-0.0001,-0.0001,0.0000

C=C[C@@H](O/C=C\O)c1ccccc1

Energy above the relaxed shape: 0.0655 hartree

atom,x (bohr),y (bohr),z (bohr),Fx (hartree/bohr),Fy (hartree/bohr),Fz (hartree/bohr)
C1,2.789,3.336,3.375,-0.0130,-0.0244,-0.0465
C2,1.720,1.091,3.810,0.0120,-0.0002,-0.0390
C3,0.979,-0.731,1.687,-0.0992,0.0738,0.0190
O4,-1.779,-1.380,2.424,0.0332,0.0156,0.0151
C5,-2.708,-3.458,1.232,-0.0074,0.0002,0.0237
C6,-4.284,-4.953,2.563,-0.0167,-0.0445,-0.0856
O7,-5.075,-4.612,4.875,0.0139,0.0354,0.0526
C8,0.757,0.474,-0.919,0.0943,-0.0880,0.0409
C9,2.844,-0.244,-2.512,-0.0445,0.0039,0.0776
C10,2.866,0.876,-4.692,0.0389,0.0228,-0.1313
C11,1.052,2.486,-5.721,-0.0482,0.0253,0.0622
C12,-0.986,3.164,-3.923,0.0429,-0.0215,-0.0700
C13,-1.124,1.922,-1.629,-0.0419,0.0508,-0.0194
H14,3.052,4.068,1.444,-0.0036,-0.0079,0.0094
H15,3.551,4.458,4.747,0.0127,0.0263,0.0399
H16,1.513,0.336,5.639,-0.0021,-0.0063,0.0209
H17,1.915,-2.392,1.836,0.0348,-0.0509,-0.0039
H18,-2.249,-3.468,-0.709,-0.0020,-0.0169,-0.0194
H19,-5.356,-6.608,1.550,0.0263,0.0351,0.0206
H20,-4.115,-3.122,5.540,-0.0168,-0.0229,-0.0084
H21,4.295,-1.505,-1.898,0.0042,-0.0045,0.0047
H22,4.388,0.443,-6.066,-0.0051,-0.0005,0.0117
H23,1.173,3.348,-7.600,0.0010,-0.0066,0.0113
H24,-2.419,4.390,-4.631,-0.0105,0.0071,0.0030
H25,-2.728,2.312,-0.466,-0.0031,-0.0013,0.0109

Cc1ccc([C@@H](C(N)=O)c2ccccc2)cc1

Energy above the relaxed shape: 0.1827 hartree

atom,x (bohr),y (bohr),z (bohr),Fx (hartree/bohr),Fy (hartree/bohr),Fz (hartree/bohr)
C1,-6.289,-5.444,2.866,-0.0464,-0.0216,0.0095
C2,-4.561,-3.835,1.382,-0.0021,0.0022,0.0721
C3,-3.974,-4.261,-0.986,0.0357,0.0269,-0.0330
C4,-2.318,-2.950,-2.410,0.0346,0.0802,0.1541
C5,-0.999,-0.953,-1.066,-0.0025,-0.0465,-0.0352
C6,0.688,0.622,-2.636,-0.0214,0.0776,0.1408
C7,-0.521,2.946,-3.654,-0.0029,-0.0119,-0.0244
N8,-2.711,3.810,-2.878,-0.0704,-0.0129,0.0748
O9,0.435,3.894,-5.446,0.0424,0.0331,-0.0529
C10,2.929,1.528,-0.915,-0.0104,0.0183,0.0035
C11,3.070,3.949,0.162,0.0303,0.0121,-0.0119
C12,5.285,4.655,1.551,-0.0682,0.0816,-0.0093
C13,7.136,3.180,2.148,0.0715,-0.1615,-0.0050
C14,7.171,0.364,1.209,-0.1713,0.1615,-0.0463
C15,4.856,-0.178,-0.385,0.0882,0.0177,0.0590
C16,-1.337,-0.687,1.517,0.0453,0.0803,-0.0088
C17,-3.188,-1.995,2.579,-0.0240,-0.0167,0.1095
H18,-7.963,-6.108,1.696,0.0213,0.0059,0.0117
H19,-5.437,-7.163,3.714,0.0022,0.0093,-0.0115
H20,-7.149,-4.493,4.526,0.0075,0.0019,-0.0119
H21,-5.026,-5.221,-2.092,-0.0789,-0.0897,-0.0625
H22,-2.017,-2.899,-4.190,0.0109,-0.0148,-0.1225
H23,1.639,-0.138,-3.969,0.0478,-0.0637,-0.1002
H24,-3.603,5.416,-3.536,0.0189,-0.0212,0.0034
H25,-3.537,2.803,-1.347,0.0108,0.0267,-0.0310
H26,1.997,5.655,-0.397,-0.0070,-0.0232,0.0021
H27,5.435,6.713,2.155,-0.0060,-0.0287,-0.0073
H28,8.742,3.444,3.310,0.0100,0.0234,0.0092
H29,8.419,-0.930,1.553,0.0745,-0.0701,0.0210
H30,5.124,-2.018,-1.028,-0.0192,-0.0306,-0.0221
H31,-0.351,0.976,2.657,-0.0178,-0.0423,-0.0277
H32,-3.383,-1.773,4.789,-0.0034,-0.0034,-0.0470

Nc1ccc([C@@H]2NC(=O)[C@H]2[C@H]2CO2)cc1

Energy above the relaxed shape: 0.0240 hartree

atom,x (bohr),y (bohr),z (bohr),Fx (hartree/bohr),Fy (hartree/bohr),Fz (hartree/bohr)
N1,-0.825,3.664,-8.220,-0.0132,-0.0089,-0.0031
C2,-0.319,2.354,-6.014,0.0435,0.0300,0.0287
C3,1.742,3.261,-4.482,-0.0472,-0.0616,0.0218
C4,2.165,2.011,-2.140,0.0153,0.0323,-0.0246
C5,0.729,0.021,-1.339,-0.0011,-0.0181,0.0156
C6,1.242,-1.163,1.240,-0.0473,-0.0080,-0.0353
N7,0.783,-3.915,1.318,0.0247,-0.0252,-0.0045
C8,-0.760,-3.840,3.357,-0.0338,-0.0413,0.0194
O9,-1.729,-5.526,4.655,0.0202,0.0317,-0.0218
C10,-0.982,-0.984,3.254,0.0690,0.0031,0.0275
C11,-0.213,0.398,5.635,-0.0036,-0.0155,-0.0159
C12,-0.472,-0.828,8.037,-0.0183,0.0233,0.0550
O13,1.906,-0.667,6.944,0.0210,-0.0026,-0.0151
C14,-1.201,-0.848,-2.920,-0.0189,-0.0300,0.0412
C15,-1.772,0.356,-5.099,-0.0050,0.0097,-0.0406
H16,-1.756,2.625,-9.511,0.0010,0.0034,-0.0042
H17,0.644,4.628,-8.926,0.0009,-0.0006,-0.0025
H18,2.878,4.766,-4.992,0.0194,0.0280,-0.0133
H19,3.723,2.717,-0.992,-0.0036,-0.0032,0.0004
H20,3.034,-0.635,1.903,0.0233,0.0082,0.0147
H21,1.856,-5.461,0.694,-0.0147,0.0266,0.0092
H22,-2.650,-0.277,2.562,-0.0407,0.0138,-0.0209
H23,-0.174,2.406,5.601,-0.0014,0.0142,-0.0040
H24,-0.684,0.405,9.759,-0.0001,-0.0143,-0.0184
H25,-1.297,-2.655,8.201,-0.0041,-0.0124,-0.0025
H26,-2.434,-2.469,-2.245,0.0188,0.0212,-0.0111
H27,-3.267,-0.272,-6.345,-0.0039,-0.0040,0.0042

N=C(CC(F)(F)F)OCc1ccc([N+](=O)[O-])cc1

Energy above the relaxed shape: 0.0761 hartree

atom,x (bohr),y (bohr),z (bohr),Fx (hartree/bohr),Fy (hartree/bohr),Fz (hartree/bohr)
N1,-0.958,1.440,4.294,0.0035,-0.0435,0.0621
C2,-2.808,1.634,2.853,-0.0233,0.0099,-0.0218
C3,-5.366,0.492,3.026,-0.0492,0.0164,0.0354
C4,-5.616,-2.152,1.944,-0.0456,0.1056,0.0039
F5,-4.277,-3.575,3.173,0.0817,-0.0923,0.0608
F6,-4.963,-2.045,-0.361,0.0228,-0.0125,-0.0775
F7,-7.927,-2.996,2.061,-0.0428,-0.0094,0.0006
O8,-2.793,3.171,0.774,0.0369,-0.0047,-0.0038
C9,-0.228,4.010,0.116,0.0159,0.0131,0.0370
C10,1.494,1.971,-0.956,0.0022,0.0274,0.0469
C11,0.749,0.453,-2.798,-0.0762,-0.0189,-0.0731
C12,2.235,-1.468,-3.869,-0.0741,0.0596,0.0177
C13,4.404,-1.835,-2.862,0.1141,-0.0190,0.0578
N14,6.035,-3.829,-3.878,0.0429,-0.0168,-0.0103
O15,5.347,-5.004,-5.758,-0.0073,0.0069,0.0103
O16,8.171,-4.168,-2.904,-0.0335,0.0084,-0.0052
C17,5.436,-0.450,-0.807,-0.0863,0.0425,-0.0210
C18,3.866,1.564,0.104,0.0444,-0.0199,0.0126
H19,-1.557,0.150,5.846,0.0215,0.0358,-0.0423
H20,-6.601,1.840,1.976,0.0028,-0.0163,0.0098
H21,-6.110,0.303,5.081,0.0165,0.0088,-0.0329
H22,-0.492,5.517,-1.250,-0.0028,0.0006,0.0012
H23,0.777,4.782,1.947,-0.0241,-0.0117,-0.0373
H24,-1.267,0.791,-3.678,0.0428,-0.0086,0.0190
H25,1.588,-2.436,-5.357,-0.0216,-0.0380,-0.0521
H26,7.188,-0.805,-0.116,0.0464,-0.0112,0.0191
H27,4.545,2.742,1.718,-0.0076,-0.0122,-0.0168

c1ccc(C[C@@H]2[C@@H]3CCC[C@@H]32)cc1

Energy above the relaxed shape: 0.0189 hartree

atom,x (bohr),y (bohr),z (bohr),Fx (hartree/bohr),Fy (hartree/bohr),Fz (hartree/bohr)
C1,3.992,-6.205,2.170,0.0001,-0.0002,0.0001
C2,5.524,-4.068,2.186,0.0000,0.0002,0.0001
C3,4.710,-1.856,1.026,0.0004,-0.0004,0.0002
C4,2.362,-1.737,-0.166,-0.0004,0.0000,-0.0004
C5,1.474,0.689,-1.363,0.0003,0.0004,0.0001
C6,0.498,2.536,0.592,0.0004,-0.0012,-0.0009
C7,-2.118,2.538,1.711,0.0003,0.0002,-0.0001
C8,-4.258,1.168,0.394,-0.0003,0.0005,0.0001
C9,-4.325,2.160,-2.345,-0.0027,0.0029,0.0009
C10,-2.830,4.664,-2.356,-0.0399,0.0486,0.0024
C11,-1.265,4.700,0.045,-0.0035,0.0039,0.0002
C12,0.846,-3.891,-0.173,0.0002,-0.0002,0.0003
C13,1.649,-6.111,0.985,0.0002,0.0003,0.0001
H14,4.625,-7.930,3.063,-0.0001,0.0002,0.0000
H15,7.355,-4.127,3.091,-0.0003,0.0000,-0.0001
H16,5.918,-0.204,1.032,0.0000,0.0001,0.0000
H17,0.045,0.268,-2.776,0.0001,-0.0002,0.0001
H18,3.052,1.574,-2.361,-0.0002,-0.0002,0.0001
H19,1.935,3.007,1.977,-0.0002,0.0002,-0.0004
H20,-2.253,2.783,3.733,-0.0002,0.0000,0.0002
H21,-6.015,1.638,1.365,0.0001,0.0000,-0.0001
H22,-4.062,-0.882,0.469,0.0002,-0.0002,-0.0002
H23,-6.258,2.441,-2.994,0.0006,-0.0005,0.0002
H24,-3.477,0.800,-3.631,0.0006,0.0002,-0.0007
H25,-4.381,6.589,-2.311,0.0473,-0.0576,-0.0016
H26,-1.681,4.856,-4.058,-0.0030,0.0035,0.0001
H27,-0.801,6.519,0.852,0.0001,-0.0006,-0.0003
H28,-0.975,-3.834,-1.102,-0.0002,0.0001,-0.0002
H29,0.450,-7.764,0.955,-0.0001,-0.0001,0.0000